Computed enthalpies of isomers (isolated molecules, 298.15 K, from a machine-learned potential, ±0.2 kcal/mol)

C11H12ClNO

| isomer | relative enthalpy (kcal/mol) |
| --- | --- |
| C=CO[C@@H](/C=C/Cl)c1ccc(N)cc1 | 0.1 |
| C=CO[C@@H](/C=C\Cl)c1ccc(N)cc1 | 0.0 |

C7H13NO2S

| isomer | relative enthalpy (kcal/mol) |
| --- | --- |
| CS[C@@H](O)/C=C/C(=O)N(C)C | 0.9 |
| CS[C@@H](O)/C=C\C(=O)N(C)C | 0.0 |

C10H13NO2S2

| isomer | relative enthalpy (kcal/mol) |
| --- | --- |
| CS[C@@H]1C[C@H](S(N)(=O)=O)c2ccccc21 | 0.7 |
| CS[C@@H]1C[C@@H](S(N)(=O)=O)c2ccccc21 | 0.0 |